**Acidities (computed, gas phase, 298.15 K, from a machine-learned potential, ±0.5 kcal/mol)**

CSc1ccc2nc(SC)[nH]c2c1:

{"ion_formed": "CSc1ccc2nc(SC)[n-]c2c1", "atom": "N", "deprotonation_enthalpy_kcal_per_mol": 333.1}

C=CCC(=O)c1cccc(F)c1:

{"ion_formed": "C=C[CH-]C(=O)c1cccc(F)c1", "atom": "C", "deprotonation_enthalpy_kcal_per_mol": 344.0}

Nc1nc(CO)ns1:

{"ion_formed": "[NH-]c1nc(CO)ns1", "atom": "N", "deprotonation_enthalpy_kcal_per_mol": 339.6}
{"ion_formed": "Nc1nc(C[O-])ns1", "atom": "O", "deprotonation_enthalpy_kcal_per_mol": 373.9}

NCCC#CC[N+](=O)[O-]:

{"ion_formed": "NCCC#C[CH-][N+](=O)[O-]", "atom": "C", "deprotonation_enthalpy_kcal_per_mol": 339.0}
{"ion_formed": "[NH-]CCC#CC[N+](=O)[O-]", "atom": "N", "deprotonation_enthalpy_kcal_per_mol": 386.8}

C#Cc1ccc2ccc(OC)cc2n1:

{"ion_formed": "[C-]#Cc1ccc2ccc(OC)cc2n1", "atom": "C", "deprotonation_enthalpy_kcal_per_mol": 366.3}

CS(=O)CC1CO1:

{"ion_formed": "[CH2-]S(=O)CC1CO1", "atom": "C", "deprotonation_enthalpy_kcal_per_mol": 370.8}

CPOC(C)=O:

{"ion_formed": "[CH2-]C(=O)OPC", "atom": "C", "deprotonation_enthalpy_kcal_per_mol": 363.6}

C#CCC(N=O)c1cccs1:

{"ion_formed": "[C-]#CCC(N=O)c1cccs1", "atom": "C", "deprotonation_enthalpy_kcal_per_mol": 370.2}

COC(=O)c1csc(O)n1:

{"ion_formed": "COC(=O)c1csc([O-])n1", "atom": "O", "deprotonation_enthalpy_kcal_per_mol": 326.0}

CCC(=O)c1cccc(N(C)C)c1:

{"ion_formed": "C[CH-]C(=O)c1cccc(N(C)C)c1", "atom": "C", "deprotonation_enthalpy_kcal_per_mol": 363.5}